## Bond strengths (calculated, gas phase, 298.15 K, some bonds left out, from a machine-learned potential, ±2 kJ/mol)

### C#Cc1ccc2cc(C(C)C)oc2c1

bond: radicals formed, bond dissociation enthalpy (kJ/mol)
C-C: C#Cc1ccc2cc([CH]C)oc2c1 + [CH3], 305
C-H: C#Cc1ccc2cc([C](C)C)oc2c1 + [H], 342
C-H: C#Cc1ccc2cc(C([CH2])C)oc2c1 + [H], 430
C-C: C#Cc1ccc2c[c]oc2c1 + C[CH]C, 466
C-H: C#Cc1c[c]c2cc(C(C)C)oc2c1 + [H], 475
C-H: C#Cc1[c]cc2cc(C(C)C)oc2c1 + [H], 478
C-H: C#Cc1[c]c2oc(C(C)C)cc2cc1 + [H], 486
C-H: C#Cc1ccc2[c]c(C(C)C)oc2c1 + [H], 503
C-C: [C]#C + CC(C)c1cc2cc[c]cc2o1, 585

### C#Cc1ccc2cc(C(F)(F)F)oc2c1

C-H: C#Cc1c[c]c2cc(C(F)(F)F)oc2c1 + [H], 477
C-C: C#Cc1ccc2c[c]oc2c1 + F[C](F)F, 479
C-H: C#Cc1[c]cc2cc(C(F)(F)F)oc2c1 + [H], 480
C-F: C#Cc1ccc2cc([C](F)F)oc2c1 + [F], 487
C-H: C#Cc1[c]c2oc(C(F)(F)F)cc2cc1 + [H], 489
C-H: C#Cc1ccc2[c]c(C(F)(F)F)oc2c1 + [H], 508
C-H: [C]#Cc1ccc2cc(C(F)(F)F)oc2c1 + [H], 547
C-C: [C]#C + FC(F)(F)c1cc2cc[c]cc2o1, 585

### C#Cc1ccc2cc(C(N)=O)oc2c1

C-N: C#Cc1ccc2cc([C]=O)oc2c1 + [NH2], 425
C-C: C#Cc1ccc2c[c]oc2c1 + N[C]=O, 458
N-H: C#Cc1ccc2cc(C([NH])=O)oc2c1 + [H], 476
C-H: C#Cc1c[c]c2cc(C(N)=O)oc2c1 + [H], 477
C-H: C#Cc1[c]cc2cc(C(N)=O)oc2c1 + [H], 480
C-H: C#Cc1[c]c2oc(C(N)=O)cc2cc1 + [H], 487
C-H: C#Cc1ccc2[c]c(C(N)=O)oc2c1 + [H], 509
C-H: [C]#Cc1ccc2cc(C(N)=O)oc2c1 + [H], 544
C-C: [C]#C + NC(=O)c1cc2cc[c]cc2o1, 586

### C#Cc1ccc2cc(C)oc2c1

C-H: C#Cc1ccc2cc([CH2])oc2c1 + [H], 362
C-H: C#Cc1c[c]c2cc(C)oc2c1 + [H], 475
C-C: C#Cc1ccc2c[c]oc2c1 + [CH3], 476
C-H: C#Cc1[c]cc2cc(C)oc2c1 + [H], 479
C-H: C#Cc1[c]c2oc(C)cc2cc1 + [H], 486
C-H: C#Cc1ccc2[c]c(C)oc2c1 + [H], 503
C-H: [C]#Cc1ccc2cc(C)oc2c1 + [H], 538
C-C: [C]#C + Cc1cc2cc[c]cc2o1, 587